Calculated deprotonation enthalpies of C=C(C)COC=CS(C)(=O)=O (gas phase, 298.15 K, ±0.02 eV):

| ion formed | atom | deprotonation enthalpy (eV) |
| --- | --- | --- |
| C=C(C)COC=CS([CH2-])(=O)=O | C | 15.892 |